Relaxed molecules: calculated positions (Å); atoms in the order of the SMILES, hydrogens last

C=CS[C@@H](C=C)Cc1ccccc1

C4 [C@@H]: H17, C5, C7 clockwise seen from S3

atom	x (Å)	y (Å)	z (Å)
C1	-2.233	4.366	0.874
C2	-2.047	3.072	0.610
S3	-1.218	2.503	-0.822
C4	-0.509	0.938	-0.201
C5	-1.591	-0.011	0.191
C6	-1.786	-0.446	1.435
C7	0.372	0.384	-1.330
C8	1.123	-0.843	-0.893
C9	0.683	-2.119	-1.235
C10	1.364	-3.249	-0.793
C11	2.496	-3.114	0.000
C12	2.945	-1.844	0.349
C13	2.262	-0.719	-0.096
H14	-2.821	4.666	1.730
H15	-1.823	5.142	0.243
H16	-2.458	2.300	1.249
H17	0.115	1.170	0.664
H18	-2.248	-0.334	-0.610
H19	-2.585	-1.133	1.671
H20	-1.139	-0.132	2.244
H21	-0.261	0.152	-2.189
H22	1.071	1.163	-1.639
H23	-0.198	-2.230	-1.854
H24	1.011	-4.232	-1.070
H25	3.028	-3.990	0.343
H26	3.828	-1.730	0.962
H27	2.618	0.268	0.171

CC(=O)C[C@@H]1CC[C@@H](c2ccc(F)cc2)C1=O

C8 [C@@H]: H28, C9, C16 clockwise seen from C7

atom	x (Å)	y (Å)	z (Å)
C1	-1.225	0.819	4.501
C2	-0.639	0.796	3.114
O3	-1.161	1.381	2.188
C4	0.616	-0.030	2.929
C5	1.119	-0.048	1.498
C6	1.637	1.262	0.903
C7	1.453	1.062	-0.605
C8	0.086	0.385	-0.720
C9	-0.264	-0.302	-2.010
C10	-1.512	-0.921	-2.143
C11	-1.871	-1.562	-3.321
C12	-0.970	-1.575	-4.370
F13	-1.314	-2.192	-5.514
C14	0.267	-0.971	-4.282
C15	0.612	-0.334	-3.092
C16	0.045	-0.513	0.520
O17	-0.697	-1.445	0.712
H18	-1.670	-0.156	4.705
H19	-0.452	0.987	5.248
H20	-1.992	1.585	4.567
H21	0.382	-1.046	3.258
H22	1.382	0.345	3.613
H23	1.912	-0.800	1.421
H24	1.025	2.096	1.244
H25	2.673	1.460	1.174
H26	2.231	0.390	-0.976
H27	1.513	1.990	-1.170
H28	-0.677	1.140	-0.498
H29	-2.201	-0.908	-1.312
H30	-2.830	-2.046	-3.432
H31	0.940	-0.997	-5.125
H32	1.578	0.147	-3.024